# Bonds broken and formed (computed, gas phase, 298.15 K, bond dissociation enthalpies in kJ/mol, machine-learned potential, ±2 kJ/mol)

NC=CC=Cc1ccco1 + chloromethane (CCl) -> CC=CC=CN + 2-chlorofuran (Clc1ccco1)
Broken: C-C in NC=CC=Cc1ccco1 537.8, C-Cl in chloromethane (CCl) 349.7
Formed: C-C in CC=CC=CN 426.1, C-Cl in 2-chlorofuran (Clc1ccco1) 423.1
ΔH = 887.5 - 849.2 = 38.3 kJ/mol